## Dissociation curves, calculated (gas phase, molecules kept rigid in the shapes that they have in contact, zero with the same shapes far apart, ±0.004 eV)

### C=CCCN and CC, C···C

distance (Å): energy (eV)
3.36: -0.033
3.56: -0.079
3.76: -0.089
3.96: -0.084
4.16: -0.072
4.46: -0.053
4.76: -0.038
5.26: -0.021
5.76: -0.012
6.76: -0.005
7.76: -0.002
9.76: -0.001

### C1CCOC1 and ClCl, O···Cl

2.19: -0.055
2.39: -0.203
2.59: -0.235
2.79: -0.218
2.99: -0.185
3.29: -0.134
3.59: -0.094
4.09: -0.052
4.59: -0.030
5.59: -0.010
6.59: -0.004
8.59: -0.001

### C=C=CC#N and N, C···N

2.83: -0.111
3.03: -0.184
3.23: -0.201
3.43: -0.191
3.63: -0.170
3.93: -0.136
4.23: -0.105
4.73: -0.069
5.23: -0.046
6.23: -0.022
7.23: -0.013
9.23: -0.005

### [Br-] and c1ccccc1, Br···C

3.27: -0.229
3.47: -0.306
3.67: -0.325
3.87: -0.314
4.07: -0.290
4.37: -0.246
4.67: -0.203
5.17: -0.147
5.67: -0.106
6.67: -0.056
7.67: -0.033
9.67: -0.015

### CC(C)(C)CO and CCO, H···O

1.50: -0.095
1.70: -0.283
1.90: -0.323
2.10: -0.302
2.30: -0.261
2.60: -0.196
2.90: -0.144
3.40: -0.086
3.90: -0.053
4.90: -0.024
5.90: -0.012
7.90: -0.005

### NC(Cl)Cl and N, H···N

1.68: -0.140
1.88: -0.277
2.08: -0.308
2.28: -0.291
2.48: -0.254
2.78: -0.195
3.08: -0.144
3.58: -0.084
4.08: -0.050
5.08: -0.019
6.08: -0.008
8.08: -0.002